Geometry and vibrations (computed, gas phase, Å, at the energy minimum)

C#C[C@@H]1CCC[C@@H](NC(C)=O)C1, C10H15NO:

27
C#C[C@@H]1CCC[C@@H](NC(C)=O)C1
C -2.191 -2.145 2.045
C -1.076 -1.688 2.015
C 0.272 -1.114 1.965
C 0.303 0.287 2.593
C -0.472 1.293 1.751
C 0.060 1.333 0.323
C 0.013 -0.052 -0.315
N 0.539 -0.043 -1.667
C -0.197 0.400 -2.721
C 0.530 0.461 -4.043
O -1.364 0.733 -2.607
C 0.789 -1.061 0.520
H -3.171 -2.554 2.071
H 0.929 -1.771 2.540
H 1.348 0.599 2.664
H -0.095 0.241 3.606
H -0.409 2.283 2.204
H -1.528 1.015 1.738
H -0.518 2.023 -0.291
H 1.099 1.680 0.325
H -1.029 -0.366 -0.387
H 1.518 -0.218 -1.806
H 1.463 -0.098 -4.041
H -0.126 0.074 -4.818
H 0.742 1.504 -4.273
H 1.844 -0.767 0.548
H 0.728 -2.050 0.063

Vibrational wavenumbers, cm⁻¹: 39, 52, 65, 88, 117, 144, 220, 250, 292, 328, 359, 376, 396, 444, 464, 518, 562, 616, 645, 652, 653, 689, 791, 822, 875, 898, 911, 958, 988, 996, 1016, 1055, 1059, 1080, 1118, 1148, 1153, 1172, 1219, 1249, 1276, 1294, 1316, 1337, 1354, 1358, 1376, 1392, 1401, 1404, 1418, 1479, 1486, 1488, 1496, 1496, 1507, 1547, 1745, 2169, 3010, 3012, 3028, 3041, 3050, 3055, 3073, 3089, 3089, 3093, 3099, 3133, 3156, 3462, 3643
Zero-point energy: 615 kJ/mol
Entropy at 298.15 K (vibrations below 60 cm^-1 counted as 60): 465.4 J/(mol K)
Rotational constants (GHz): 1.700, 0.525, 0.491

C#C[C@@H]1CCC[C@@H](O)C1, C8H12O:

21
C#C[C@@H]1CCC[C@@H](O)C1
C 1.989 2.455 1.770
C 1.504 1.567 1.113
C 0.879 0.507 0.324
C 0.178 1.075 -0.917
C -0.467 -0.043 -1.728
C -1.450 -0.839 -0.876
C -0.789 -1.393 0.373
O 0.161 -2.365 -0.063
C -0.115 -0.288 1.178
H 2.422 3.236 2.343
H 1.661 -0.178 -0.013
H 0.898 1.628 -1.520
H -0.583 1.788 -0.589
H 0.307 -0.713 -2.104
H -0.981 0.375 -2.594
H -2.275 -0.192 -0.566
H -1.876 -1.664 -1.446
H -1.546 -1.878 0.996
H 0.568 -2.755 0.713
H -0.880 0.391 1.562
H 0.397 -0.714 2.044

Vibrational wavenumbers, cm⁻¹: 100, 139, 159, 226, 280, 297, 354, 386, 457, 474, 506, 526, 643, 645, 686, 786, 832, 872, 901, 915, 963, 1008, 1050, 1062, 1077, 1106, 1137, 1156, 1203, 1256, 1271, 1295, 1312, 1337, 1361, 1382, 1388, 1397, 1404, 1438, 1479, 1486, 1495, 1505, 2169, 3009, 3026, 3031, 3040, 3046, 3048, 3078, 3089, 3092, 3100, 3464, 3841
Zero-point energy: 483 kJ/mol
Entropy at 298.15 K (vibrations below 60 cm^-1 counted as 60): 380.0 J/(mol K)
Rotational constants (GHz): 2.957, 1.155, 0.956

C#C[C@@H]1CCC[C@H](OC)C1, C9H14O:

24
C#C[C@@H]1CCC[C@H](OC)C1
C 1.767 -1.089 3.284
C 0.978 -0.843 2.406
C 0.044 -0.558 1.317
C -0.428 -1.847 0.635
C -1.395 -1.529 -0.498
C -0.768 -0.575 -1.509
C -0.299 0.701 -0.838
O 0.290 1.510 -1.840
C 0.453 2.855 -1.453
C 0.676 0.392 0.292
H 2.458 -1.302 4.061
H -0.832 -0.063 1.749
H -0.891 -2.502 1.373
H 0.448 -2.370 0.241
H -2.300 -1.075 -0.082
H -1.706 -2.448 -0.994
H 0.097 -1.045 -1.982
H -1.474 -0.322 -2.300
H -1.171 1.229 -0.422
H 0.828 3.392 -2.320
H 1.168 2.967 -0.635
H -0.503 3.292 -1.147
H 1.566 -0.076 -0.134
H 0.993 1.305 0.796

Vibrational wavenumbers, cm⁻¹: 64, 106, 123, 128, 208, 243, 259, 323, 372, 387, 439, 484, 500, 533, 547, 645, 647, 798, 855, 889, 907, 938, 960, 990, 1055, 1070, 1084, 1116, 1147, 1152, 1181, 1187, 1218, 1247, 1271, 1287, 1304, 1330, 1346, 1358, 1382, 1388, 1400, 1414, 1480, 1488, 1493, 1497, 1503, 1511, 1519, 2171, 2950, 2999, 3012, 3023, 3037, 3039, 3044, 3061, 3086, 3093, 3097, 3101, 3137, 3464
Zero-point energy: 557 kJ/mol
Entropy at 298.15 K (vibrations below 60 cm^-1 counted as 60): 414.9 J/(mol K)
Rotational constants (GHz): 1.997, 0.895, 0.652